## Tautomeric equilibria (computed, gas phase, 298.15 K, machine-learned potential, ±0.3 kcal/mol)

tautomer A: tautomer B; ΔH (A to B) (kcal/mol); ΔG (A to B) (kcal/mol); B at equilibrium (%)
- COCBC=CO: COCBCC=O; -1.2; -1.7; 94
- NC(O)=CBCCl: NC(=O)CBCCl; -5.4; -4.8; >99
- N=C(O)CBCCl: NC(=O)CBCCl; -11.7; -11.8; >99
- O=C(O)BC=CO: O=CCBC(=O)O; 1.0; 0.1; 44
- C=C(C)C1C2C(=CO)C12: C=C(C)C1C2C(C=O)C12; -18.6; -18.1; >99